A relaxed molecule, calculated positions (Å). Atoms in the order of the SMILES, hydrogens last

C=C[C@@H](F)S/C=C/c1cccs1

21
C=C[C@@H](F)S/C=C/c1cccs1
C 2.042 0.461 4.699
C 1.875 0.963 3.479
C 1.431 0.151 2.309
F 1.421 -1.197 2.616
S -0.218 0.694 1.819
C -0.334 -0.100 0.264
C -0.925 0.487 -0.787
C -1.176 -0.140 -2.069
C -1.700 0.470 -3.182
C -1.811 -0.401 -4.296
C -1.373 -1.662 -4.012
S -0.828 -1.798 -2.394
H 2.357 1.094 5.514
H 1.871 -0.585 4.901
H 2.043 2.013 3.273
H 2.098 0.276 1.456
H 0.022 -1.123 0.222
H -1.258 1.516 -0.698
H -1.993 1.509 -3.190
H -2.200 -0.109 -5.260
H -1.345 -2.520 -4.663

Double bonds: C1=C2, C6=C7
Aromatic bonds: C8:C9, C8:S12, C9:C10, C10:C11, C11:S12

Angles: C1–C2–C3 123°, C2–C3–F4 111°, C2–C3–S5 109°, F4–C3–S5 110°, C3–S5–C6 100°, S5–C6–C7 122°, C6–C7–C8 125°, C7–C8–C9 126°, C7–C8–S12 123°, C9–C8–S12 111°, C8–C9–C10 113°, C9–C10–C11 112°, C10–C11–S12 112°, C8–S12–C11 92°

C3 [C@@H]: H16, F4, S5 clockwise seen from C2
C6=C7 E: S5 and C8 on opposite sides